Conformers of CC(=O)Oc1cc(Br)on1, calculated (gas phase, atoms numbered as in the SMILES, hydrogens last, machine-learned potential, ±0.4 kJ/mol):

conformer: shape | relative energy (kJ/mol)
- 1: C1-C2-O4-C5 -180°; C2-O4-C5-C6 0° | 0.0
- 2: C1-C2-O4-C5 -15°; C2-O4-C5-C6 138° | 16.8